Bond lengths and angles of Cc1cc2c(c(CCC[C@H](C[C@]3(O)SCS[C@H]3C)NN)n1)C[C@@H]2Cl, computed (isolated molecules, atoms numbered as in the SMILES, hydrogens last)

bond	length (Å)
C1-C2	1.499
C2:C3	1.401
C3:C4	1.378
C4:C5	1.384
C5:C6	1.388
C6-C7	1.503
C7-C8	1.526
C8-C9	1.528
C9-C10	1.540
C10-C11	1.528
C11-C12	1.533
C12-O13	1.395
C12-S14	1.853
S14-C15	1.800
C15-S16	1.830
S16-C17	1.814
C17-C18	1.520
C10-N19	1.474
N19-N20	1.425
C6:N21	1.343
C5-C22	1.522
C22-C23	1.568
C23-Cl24	1.778
N21:C2	1.345
C23-C4	1.510
C17-C12	1.538

angle	value (degrees)
C1-C2-C3	120.8
C1-C2-N21	115.6
C3-C2-N21	123.5
C2-C3-C4	114.4
C3-C4-C5	122.4
C3-C4-C23	144.5
C5-C4-C23	93.1
C4-C5-C6	120.2
C4-C5-C22	93.8
C6-C5-C22	146.0
C5-C6-C7	124.9
C5-C6-N21	118.1
C7-C6-N21	117.0
C6-C7-C8	114.0